## Electron affinities of radicals (calculated, isolated molecules, 298.15 K, machine-learned potential, ±3 kJ/mol)

radical: anion | electron affinity (kJ/mol)
- [CH2]C(=O)OCC(O)OC(C)=O: [CH2-]C(=O)OCC(O)OC(C)=O | 233.9
- [CH2]C(=O)OC(O)COC(C)=O: [CH2-]C(=O)OC(O)COC(C)=O | 219.9
- [C]#Cc1cccc(C(=O)NCC(=O)O)c1: [C-]#Cc1cccc(C(=O)NCC(=O)O)c1 | 353.6
- C#Cc1cccc(C(=O)[N]CC(=O)O)c1: C#Cc1cccc(C(=O)[N-]CC(=O)O)c1 | 388.0
- C#Cc1cccc(C(=O)N[CH]C(=O)O)c1: C#Cc1cccc(C(=O)N[CH-]C(=O)O)c1 | 192.5
- C#Cc1cccc(C(=O)NCC([O])=O)c1: C#Cc1cccc(C(=O)NCC(=O)[O-])c1 | 405.1